# Computed conformers (isolated molecules, atoms numbered as in the SMILES, hydrogens last, ±0.4 kJ/mol)

## CN(C)[C@H]1CN(Cc2ccccc2)CCO1

conformer,shape,energy above the lowest (kJ/mol)
1,C1-N2-C4-C5 167°; C5-N6-C7-C8 -172°; N6-C7-C8-C9 50°; N2 on C4 equatorial; C7 on N6 equatorial,0.00
2,C1-N2-C4-C5 179°; C5-N6-C7-C8 -64°; N6-C7-C8-C9 123°; N2 on C4 equatorial; C7 on N6 equatorial,9.26
3,C1-N2-C4-C5 56°; C5-N6-C7-C8 -68°; N6-C7-C8-C9 -47°; N2 on C4 equatorial; C7 on N6 equatorial,9.27
4,C1-N2-C4-C5 -180°; C5-N6-C7-C8 -172°; N6-C7-C8-C9 -122°; N2 on C4 equatorial; C7 on N6 equatorial,9.99
5,C1-N2-C4-C5 74°; C5-N6-C7-C8 -66°; N6-C7-C8-C9 -52°; N2 on C4 equatorial; C7 on N6 equatorial,11.91

## CCN(C(C)=O)c1nc(O[Si](C)(C)CC=O)c(O)[nH]1

conformer,shape,energy above the lowest (kJ/mol)
1,C1-C2-N3-C4 -93°; C2-N3-C4-C5 -3°; C2-N3-C7-N8 2°; N8-C9-O10-Si11 -90°; C9-O10-Si11-C12 166°; hydrogen bond O18-H···O16 1.81 Å; hydrogen bond N19-H···O6 1.97 Å,0.00
2,C1-C2-N3-C4 93°; C2-N3-C4-C5 3°; C2-N3-C7-N8 -3°; N8-C9-O10-Si11 -86°; C9-O10-Si11-C12 164°; hydrogen bond O18-H···O16 1.81 Å; hydrogen bond N19-H···O6 1.97 Å,0.23
3,C1-C2-N3-C4 -93°; C2-N3-C4-C5 -3°; C2-N3-C7-N8 3°; N8-C9-O10-Si11 11°; C9-O10-Si11-C12 179°; hydrogen bond N19-H···O6 1.95 Å,14.16
4,C1-C2-N3-C4 93°; C2-N3-C4-C5 3°; C2-N3-C7-N8 -3°; N8-C9-O10-Si11 16°; C9-O10-Si11-C12 52°; hydrogen bond N19-H···O6 1.95 Å,14.59
5,C1-C2-N3-C4 94°; C2-N3-C4-C5 2°; C2-N3-C7-N8 0°; N8-C9-O10-Si11 16°; C9-O10-Si11-C12 -66°; hydrogen bond N19-H···O6 1.95 Å,15.05

## CC(=O)[C@H]1NC(=O)[C@H]1c1cccs1

conformer,shape,energy above the lowest (kJ/mol)
1,C1-C2-C4-N5 -177°; C6-C8-C9-C10 26°,0.00
2,C1-C2-C4-N5 -22°; C6-C8-C9-C10 163°,6.26

## CC(=O)[C@H]1NC(=O)[C@@H]1c1cccs1

conformer,shape,energy above the lowest (kJ/mol)
1,C1-C2-C4-N5 -177°; C6-C8-C9-C10 6°,0.00
2,C1-C2-C4-N5 -173°; C6-C8-C9-C10 9°,0.18
3,C1-C2-C4-N5 180°; C6-C8-C9-C10 127°,1.53
4,C1-C2-C4-N5 -24°; C6-C8-C9-C10 11°,4.46